Enthalpies of homolysis of NNc1ncc2ncncc2n1 (computed, isolated molecules, 298.15 K, ±2 kJ/mol)

{"bond": "C-H", "radicals_formed": "NNc1ncc2n[c]ncc2n1 + hydrogen atom, [H]", "enthalpy_of_homolysis_kj_per_mol": 460}
{"bond": "C-H", "radicals_formed": "NNc1n[c]c2ncncc2n1 + hydrogen atom, [H]", "enthalpy_of_homolysis_kj_per_mol": 449}
{"bond": "C-H", "radicals_formed": "NNc1ncc2ncn[c]c2n1 + hydrogen atom, [H]", "enthalpy_of_homolysis_kj_per_mol": 447}
{"bond": "C-N", "radicals_formed": "[NH]N + [c]1ncc2ncncc2n1", "enthalpy_of_homolysis_kj_per_mol": 391}
{"bond": "N-H", "radicals_formed": "[NH]Nc1ncc2ncncc2n1 + hydrogen atom, [H]", "enthalpy_of_homolysis_kj_per_mol": 343}
{"bond": "N-H", "radicals_formed": "N[N]c1ncc2ncncc2n1 + hydrogen atom, [H]", "enthalpy_of_homolysis_kj_per_mol": 334}
{"bond": "N-N", "radicals_formed": "amino radical, [NH2] + [NH]c1ncc2ncncc2n1", "enthalpy_of_homolysis_kj_per_mol": 285}